Effects of one substituent, calculated (gas phase, 298.15 K, ±2 kJ/mol)

Bond dissociation enthalpy:

substituent	molecule	product	bond dissociation enthalpy (kJ/mol)
hydroxy	CN(C)c1cc2cccc(O)c2[nH]1	CN(C)C1=Cc2cccc(O)c2[N]1 + [H]	330
methylsulfonyl	CN(C)c1cc2cccc(S(C)(=O)=O)c2[nH]1	CN(C)C1=Cc2cccc(S(C)(=O)=O)c2[N]1 + [H]	359
tert-butyl	CN(C)c1cc2cccc(C(C)(C)C)c2[nH]1	CN(C)C1=Cc2cccc(C(C)(C)C)c2[N]1 + [H]	334
ethynyl	C#Cc1cccc2cc(N(C)C)[nH]c12	C#Cc1cccc2c1[N]C(N(C)C)=C2 + [H]	351
mercapto	CN(C)c1cc2cccc(S)c2[nH]1	CN(C)C1=Cc2cccc(S)c2[N]1 + [H]	338

Deprotonation enthalpy:

substituent	molecule	product	deprotonation enthalpy (kJ/mol)
dimethylamino	CN(C)NC(=O)NOC(F)(F)F	CN(C)NC(=O)[N-]OC(F)(F)F	1411
dihydroxyboryl	O=C(NOC(F)(F)F)NB(O)O	O=C([N-]OC(F)(F)F)NB(O)O	1374
carboxymethyl	O=C(O)CNC(=O)NOC(F)(F)F	O=C(O)CNC(=O)[N-]OC(F)(F)F	1351
H	NC(=O)NOC(F)(F)F	NC(=O)[N-]OC(F)(F)F	1421
2-hydroxyethyl	O=C(NCCO)NOC(F)(F)F	O=C([N-]OC(F)(F)F)NCCO	1386

Proton affinity:

substituent	molecule	product	proton affinity (kJ/mol)
mercapto	C#Cc1ncc(S)cn1	C#Cc1ncc(S)c[nH+]1	894
nitro	C#Cc1ncc([N+](=O)[O-])cn1	C#Cc1ncc([N+](=O)[O-])c[nH+]1	842
cyano	C#Cc1ncc(C#N)cn1	C#Cc1ncc(C#N)c[nH+]1	844
H	C#Cc1ncccn1	C#Cc1nccc[nH+]1	895
cyclopropyl	C#Cc1ncc(C2CC2)cn1	C#Cc1ncc(C2CC2)c[nH+]1	918